Calculated electron affinities of radicals (gas phase, 298.15 K, machine-learned potential, ±0.5 kcal/mol):

{"radical": "CON1CCC([N+](=O)[O-])[CH]C1=O", "anion": "CON1CCC([N+](=O)[O-])[CH-]C1=O", "electron_affinity_kcal_per_mol": 58.7}